**Calculated torsional energies (gas phase, the rest relaxed at each angle, atoms numbered as in the SMILES, hydrogens last, ±0.4 kJ/mol)**

**CP(C)[C@@H]1CCC=C1c1cccs1**

C7-C8-C9-C10 angle (degrees): relative energy (kJ/mol)
- -150: 14
- -120: 21
- -90: 15
- -60: 5
- -30: 1
- 0: 7
- 30: 16
- 60: 24
- 90: 17
- 120: 6
- 150: 0
- 180: 3

**CO[C@@H](C)N=O**

O2-C3-N5-O6 angle (degrees): relative energy (kJ/mol)
- -150: 4
- -120: 8
- -90: 14
- -60: 13
- -30: 5
- 0: 0
- 30: 8
- 60: 14
- 90: 6
- 120: 3
- 150: 0
- 180: 1

**N#Cc1ccc([C@@H]2C=C(C(F)(F)F)C2)cc1**

C8-C9-C10-F11 angle (degrees): relative energy (kJ/mol)
- -150: 3
- -120: 0
- -90: 3
- -60: 7
- -30: 3
- 0: 0
- 30: 3
- 60: 7
- 90: 3
- 120: 0
- 150: 3
- 180: 7

**CS(=O)(=O)C1C=CNC=C1**

C1-S2-C5-C6 angle (degrees): relative energy (kJ/mol)
- -150: 16
- -120: 21
- -90: 8
- -60: 0
- -30: 11
- 0: 22
- 30: 11
- 60: 0
- 90: 8
- 120: 21
- 150: 16
- 180: 10